Geometry and vibrations, calculated (gas phase, Å, at the energy minimum)

C1CCS[C@H]2CCC[C@H]3CCCC[C@@]32CC1, C15H26S:

Harmonic vibrations (cm^-1): 28, 93, 136, 164, 174, 187, 196, 237, 253, 293, 307, 321, 328, 355, 362, 397, 427, 432, 434, 458, 507, 524, 557, 561, 653, 680, 759, 770, 810, 816, 836, 846, 865, 878, 896, 903, 919, 947, 956, 983, 996, 1011, 1023, 1031, 1041, 1063, 1078, 1091, 1107, 1117, 1122, 1129, 1148, 1158, 1181, 1189, 1203, 1224, 1236, 1249, 1265, 1274, 1285, 1295, 1296, 1308, 1324, 1331, 1336, 1342, 1366, 1369, 1373, 1378, 1380, 1383, 1387, 1392, 1393, 1400, 1403, 1406, 1462, 1482, 1483, 1490, 1493, 1494, 1495, 1497, 1503, 1509, 1511, 1522, 2961, 3001, 3006, 3012, 3015, 3017, 3019, 3025, 3028, 3030, 3036, 3038, 3051, 3056, 3061, 3063, 3068, 3068, 3071, 3074, 3077, 3085, 3090, 3099, 3100, 3106
Zero-point energy: 1020.0 kJ/mol
Entropy at 298.15 K (vibrations below 60 cm^-1 counted as 60): 492.4 J/(mol K)
Rotational constants (GHz): 0.719, 0.395, 0.338

42
C15H26S
H -1.24 3.07 2.99
H 0.88 3.30 -1.30
C 0.65 2.23 -1.22
H 0.66 -0.42 -2.22
S 1.59 -2.18 0.20
C -1.72 -1.42 0.08
C -0.77 0.97 2.74
C -0.61 -3.51 -1.02
H 1.78 1.63 -2.96
H 1.01 -2.57 -2.10
H -2.61 -2.84 -1.28
H 2.71 1.70 -1.47
H 0.04 -0.96 2.20
C -1.15 -0.01 -0.15
C 0.51 1.86 0.26
C 0.21 0.34 0.47
H -1.26 -1.90 0.94
H 1.23 0.31 2.35
H -2.78 -1.31 0.33
H -0.15 3.81 0.84
H -0.82 -4.24 -1.80
H -0.75 -4.02 -0.06
H 0.48 2.71 2.92
C 0.22 0.10 1.98
H -1.13 0.19 -1.22
H -0.31 2.08 -1.73
C 1.40 -0.40 -0.19
H 2.30 -0.01 0.31
C 1.55 -0.09 -1.67
H -1.87 0.70 0.25
H -1.79 0.73 2.44
C 0.84 -3.11 -1.17
H -1.46 2.68 0.57
H 2.40 -0.64 -2.08
H -1.44 -1.81 -2.04
H 1.46 -4.01 -1.21
C -1.63 -2.38 -1.13
H 1.50 2.02 0.71
H -0.70 0.76 3.81
C -0.46 2.77 1.00
C -0.50 2.45 2.49
C 1.74 1.41 -1.89

C1CCS[C@H]2CCC[C@@H]3CCCC[C@@]32CC1, C15H26S:

Harmonic vibrations (cm^-1): 73, 110, 128, 177, 182, 206, 216, 219, 248, 273, 299, 315, 336, 355, 370, 377, 419, 443, 465, 480, 503, 540, 579, 625, 680, 683, 743, 761, 810, 820, 834, 855, 864, 872, 882, 896, 904, 936, 946, 972, 983, 1000, 1019, 1030, 1048, 1057, 1067, 1087, 1092, 1104, 1123, 1130, 1136, 1150, 1162, 1189, 1206, 1208, 1220, 1232, 1263, 1269, 1285, 1289, 1300, 1306, 1316, 1329, 1331, 1336, 1359, 1366, 1369, 1374, 1383, 1386, 1391, 1391, 1397, 1401, 1405, 1412, 1468, 1483, 1483, 1491, 1494, 1498, 1499, 1500, 1501, 1508, 1511, 1518, 3014, 3019, 3021, 3022, 3023, 3027, 3029, 3033, 3036, 3036, 3040, 3041, 3043, 3052, 3061, 3064, 3067, 3070, 3071, 3079, 3081, 3087, 3094, 3099, 3106, 3111
Zero-point energy: 1020.9 kJ/mol
Entropy at 298.15 K (vibrations below 60 cm^-1 counted as 60): 487.6 J/(mol K)
Rotational constants (GHz): 0.724, 0.421, 0.327

42
C15H26S
C -1.87 0.43 -2.65
S 0.73 -0.02 2.43
C -1.10 -1.40 -1.08
H 2.25 -1.70 1.64
H -1.57 2.42 -1.85
C 3.41 0.38 0.16
H 1.59 1.50 0.32
H -3.09 0.42 -0.19
H -2.76 2.07 0.28
H -0.02 -1.93 1.25
C -1.76 -0.82 1.87
H 2.21 1.39 -1.31
H -1.87 0.76 -3.69
H -1.70 1.27 2.38
H 3.74 -0.52 -0.37
H 3.35 1.10 2.18
C -2.38 1.05 0.35
H -1.70 -1.16 2.91
C -1.00 1.00 -0.33
C 2.05 0.82 -0.39
H -0.57 -2.36 -1.04
C -2.33 0.59 1.80
H 4.41 -0.27 1.94
C -1.27 -0.96 -2.54
H -0.09 1.55 -2.20
H -2.43 -1.51 1.35
H 1.59 -1.30 -0.35
C 3.44 0.14 1.66
C 1.13 -0.37 -0.72
H -0.31 -0.98 -3.06
C -1.10 1.44 -1.79
H 4.16 1.15 -0.06
H -2.09 -1.57 -0.66
H -2.92 0.41 -2.33
C 2.37 -0.79 2.23
C -0.36 -0.89 1.25
H 2.66 -1.10 3.24
C -0.33 -0.38 -0.21
H -3.33 0.61 2.24
H -0.38 1.72 0.21
H 1.12 -0.49 -1.80
H -1.91 -1.69 -3.05

O=Cc1cc(Cl)cc(Sc2cccc(F)c2CCO)c1, C15H12ClFO2S:

Harmonic vibrations (cm^-1): 17, 33, 35, 73, 78, 101, 144, 149, 163, 168, 185, 207, 240, 245, 252, 264, 312, 330, 346, 364, 405, 421, 441, 461, 491, 517, 531, 550, 554, 600, 667, 688, 694, 742, 798, 802, 822, 846, 890, 900, 914, 917, 928, 937, 989, 1013, 1018, 1026, 1070, 1075, 1086, 1120, 1136, 1163, 1195, 1214, 1235, 1236, 1252, 1263, 1274, 1307, 1327, 1334, 1343, 1404, 1446, 1453, 1467, 1480, 1491, 1499, 1534, 1612, 1617, 1627, 1646, 1757, 2951, 3024, 3063, 3070, 3124, 3182, 3196, 3203, 3209, 3214, 3221, 3853
Zero-point energy: 617.5 kJ/mol
Entropy at 298.15 K (vibrations below 60 cm^-1 counted as 60): 584.6 J/(mol K)
Rotational constants (GHz): 0.403, 0.200, 0.177

32
C15H12ClFO2S
H -0.94 0.50 0.79
C 1.45 0.63 2.65
H 1.63 -1.42 2.00
H -2.64 0.13 0.43
H -0.42 -1.95 0.42
C 1.45 2.28 0.92
C -1.88 -0.74 -2.37
C 0.72 -0.58 -3.23
C 1.61 1.29 -0.05
Cl 1.35 3.93 0.42
O 1.13 1.05 4.97
C 1.60 -0.38 1.70
C 0.44 -0.94 -1.91
H 1.41 -0.83 4.29
H 1.66 1.56 -1.09
C -0.89 -1.04 -1.45
O -1.87 -0.79 2.13
H 1.24 2.73 3.02
C 1.37 1.96 2.27
C 1.67 -0.05 0.35
C -1.64 -0.38 -3.69
F -3.16 -0.83 -1.97
C 1.32 0.25 4.08
H 1.75 -0.52 -3.55
C -1.70 -0.29 0.81
H -0.10 -0.03 -5.13
C -0.32 -0.31 -4.11
H -2.09 -2.17 -0.10
S 1.82 -1.34 -0.86
H -2.23 -0.10 2.68
H -2.47 -0.17 -4.34
C -1.27 -1.46 -0.06

C=C/C=C(/OC)C(=O)c1ccc(N)cc1, C12H13NO2:

Harmonic vibrations (cm^-1): 24, 47, 75, 100, 127, 144, 168, 200, 210, 272, 281, 298, 330, 360, 374, 387, 417, 426, 488, 502, 556, 613, 626, 649, 672, 692, 724, 789, 828, 841, 856, 869, 911, 955, 964, 989, 1014, 1022, 1032, 1059, 1088, 1146, 1181, 1185, 1195, 1236, 1246, 1272, 1320, 1326, 1336, 1361, 1389, 1460, 1472, 1479, 1503, 1517, 1557, 1625, 1636, 1651, 1670, 1686, 1715, 3021, 3090, 3145, 3162, 3176, 3176, 3181, 3201, 3207, 3207, 3244, 3581, 3689
Zero-point energy: 593.5 kJ/mol
Entropy at 298.15 K (vibrations below 60 cm^-1 counted as 60): 502.5 J/(mol K)
Rotational constants (GHz): 1.131, 0.317, 0.284

28
C12H13NO2
H -3.54 -0.41 1.74
C 0.21 -1.18 -0.36
C -0.50 -1.24 0.96
H -0.54 1.33 0.48
H -2.12 -0.15 2.79
H 0.86 1.21 -4.26
O -1.77 -0.78 0.85
H 1.40 -2.56 4.28
C -0.21 2.47 -1.29
C 0.18 2.45 -2.64
C 0.55 0.07 -2.47
C -0.23 1.30 -0.56
H 2.03 -2.21 1.30
N 0.14 3.61 -3.40
H -0.50 -1.69 3.01
C 0.07 -1.69 2.10
H 2.99 -2.92 3.42
C 0.15 0.08 -1.13
H 0.86 -0.87 -2.91
H -2.66 -1.81 2.42
H 0.73 3.61 -4.21
C 1.44 -2.17 2.20
C 1.97 -2.57 3.36
C 0.56 1.23 -3.22
C -2.56 -0.79 2.03
H -0.50 3.40 -0.84
H 0.18 4.47 -2.88
O 0.82 -2.15 -0.77